**Bond lengths and angles (calculated, gas phase, atoms numbered as in the SMILES, hydrogens last)**

**C=CO[C@H](/C=C\COC)COC**

bond: length (Å)
C1=C2: 1.330
C2-O3: 1.361
O3-C4: 1.426
C4-C5: 1.498
C5=C6: 1.333
C6-C7: 1.491
C7-O8: 1.413
O8-C9: 1.408
C4-C10: 1.518
C10-O11: 1.407
O11-C12: 1.409

angle: value (degrees)
C1-C2-O3: 122.0
C2-O3-C4: 114.4
O3-C4-C5: 110.7
O3-C4-C10: 105.2
C5-C4-C10: 112.5
C4-C5-C6: 126.1
C5-C6-C7: 126.1
C6-C7-O8: 108.1
C7-O8-C9: 111.2
C4-C10-O11: 107.5
C10-O11-C12: 111.5

**C=CO[C@H](/C=C\COC)NC(C)=O**

bond: length (Å)
C1=C2: 1.332
C2-O3: 1.363
O3-C4: 1.421
C4-C5: 1.506
C5=C6: 1.335
C6-C7: 1.500
C7-O8: 1.423
O8-C9: 1.412
C4-N10: 1.438
N10-C11: 1.360
C11-C12: 1.508
C11=O13: 1.220

angle: value (degrees)
C1-C2-O3: 128.5
C2-O3-C4: 117.3
O3-C4-C5: 107.9
O3-C4-N10: 111.2
C5-C4-N10: 110.6
C4-C5-C6: 126.6
C5-C6-C7: 125.5
C6-C7-O8: 109.6
C7-O8-C9: 111.0
C4-N10-C11: 123.7
N10-C11-C12: 114.6
N10-C11-O13: 123.1
C12-C11-O13: 122.3